## Enthalpies of isomers, calculated (gas phase, 298.15 K)

### C10H11NO (±2 kJ/mol)

isomer: ΔH relative to the lowest isomer listed (kJ/mol)
- Cc1ccc(/N=C/C=C\O)cc1: 0.0
- OC/C=C/C=C/c1ccncc1: 70.6
- N/C=C/C=C\Oc1ccccc1: 74.5
- CO/C=C/C=C/c1ccncc1: 92.9
- CC(=O)C/C=C/C=C/C=C\C#N: 100.1
- Cc1ccc(/C=C/C=N/O)cc1: 123.9
- O/N=C/C=C/Cc1ccccc1: 145.4
- N#CC\C=C/C=C/C=C/[C@@H]1CO1: 235.2

### C8H17ClSi (±0.8 kJ/mol)

- C[Si](C)(C)[C@@H]1CC[C@@H](Cl)C1: 0.0
- C[Si](C)(C)[C@@H]1CC[C@H](Cl)C1: 0.7

### C13H21NO (±1 kJ/mol)

- C=C[C@@H]1CN[C@H](CC(=O)C2CCC2)[C@H]1C: 0.0
- C=C[C@@H]1CN[C@@H](CC(=O)C2CCC2)[C@@H]1C: 0.5
- C=C[C@@H]1CN[C@@H](CC(=O)C2CCC2)[C@H]1C: 3.7
- C=C[C@@H]1CN[C@H](CC(=O)C2CCC2)[C@@H]1C: 12.4

### C7H12O3 (±0.8 kJ/mol)

- CCO[C@@H]1C[C@H]1C(=O)OC: 0.0
- CCO[C@@H]1C[C@@H]1C(=O)OC: 9.6

### C6H10ClN (±0.8 kJ/mol)

- ClC[C@@H]1N[C@H]1C1CC1: 0.0
- ClC[C@@H]1N[C@@H]1C1CC1: 0.7

### C8H16S (±0.8 kJ/mol)

- CC(C)[C@@H]1CCC[C@H]1S: 0.0
- CC(C)[C@@H]1CCC[C@@H]1S: 0.6

### C13H17NO3 (±1.1 kJ/mol)

- O=[N+]([O-])c1ccc([C@@H]2CC[C@H](CCO)C2)cc1: 0.0
- O=[N+]([O-])c1ccc([C@@H]2CC[C@@H](CCO)C2)cc1: 0.0

### C8H14O4S (±2 kJ/mol)

- CCO[C@@H]1O[C@@H](C(=O)OC)CCS1: 0.0
- CC(C)[C@@H](O)/C=C/C(=O)S(C)(=O)=O: 58.0